Bond lengths and angles of C=C[C@@H](COC)O/C=C\C(F)F (computed, isolated molecules, atoms numbered as in the SMILES, hydrogens last)

bond,length (Å)
C1=C2,1.330
C2-C3,1.494
C3-C4,1.516
C4-O5,1.406
O5-C6,1.411
C3-O7,1.430
O7-C8,1.355
C8=C9,1.333
C9-C10,1.479
C10-F11,1.365
C10-F12,1.367

angle,value (degrees)
C1-C2-C3,123.4
C2-C3-C4,111.2
C2-C3-O7,106.8
C4-C3-O7,110.1
C3-C4-O5,108.4
C4-O5-C6,111.9
C3-O7-C8,116.4
O7-C8-C9,121.9
C8-C9-C10,123.0
C9-C10-F11,110.3
C9-C10-F12,110.7
F11-C10-F12,105.8